## Computed conformers (isolated molecules, atoms numbered as in the SMILES, hydrogens last, machine-learned potential, ±0.4 kJ/mol)

### C[C@@]12OCCCC[C@@H]1CCC[C@H]1CCCCN[C@@H]12

| conformer | shape | relative energy (kJ/mol) |
| --- | --- | --- |
| 1 | differs in other angles | 0.0 |
| 2 | differs in other angles | 3.5 |
| 3 | differs in other angles | 7.5 |
| 4 | differs in other angles | 16.8 |
| 5 | differs in other angles | 29.0 |

### C[C@@]12OCCCC[C@@H]1CCC[C@H]1CCCCN[C@H]12

| conformer | shape | relative energy (kJ/mol) |
| --- | --- | --- |
| 1 | differs in other angles | 0.0 |
| 2 | hydrogen bond N17-H···O3 2.13 Å | 11.8 |
| 3 | differs in other angles | 13.7 |
| 4 | hydrogen bond N17-H···O3 2.19 Å | 22.8 |
| 5 | differs in other angles | 26.5 |

### C[C@@]12OCO[C@@H](C(=O)CNN)[C@@]1(OC(F)(F)F)CCC[C@@H](O)S2

| conformer | shape | relative energy (kJ/mol) |
| --- | --- | --- |
| 1 | O5-C6-C7-O8 164°; C6-C7-C9-N10 -176°; C7-C9-N10-N11 -65°; C9-N10-N11-H33 41°; C6-C12-O13-C14 76°; C1 on C2 axial; S23 on C2 equatorial; C7 on C6 axial; O13 on C12 axial; C18 on C12 equatorial | 0.0 |
| 2 | O5-C6-C7-O8 151°; C6-C7-C9-N10 -156°; C7-C9-N10-N11 -162°; C9-N10-N11-H33 -151°; C6-C12-O13-C14 52°; C1 on C2 axial; S23 on C2 equatorial; C7 on C6 axial; O13 on C12 axial; C18 on C12 equatorial | 2.3 |
| 3 | O5-C6-C7-O8 156°; C6-C7-C9-N10 -165°; C7-C9-N10-N11 64°; C9-N10-N11-H33 -87°; C6-C12-O13-C14 63° | 2.9 |
| 4 | O5-C6-C7-O8 140°; C6-C7-C9-N10 76°; C7-C9-N10-N11 162°; C9-N10-N11-H33 -154°; C6-C12-O13-C14 51°; C1 on C2 axial; S23 on C2 equatorial; C7 on C6 axial; O13 on C12 axial; C18 on C12 equatorial; hydrogen bond N10-H···O5 2.26 Å | 12.6 |
| 5 | O5-C6-C7-O8 20°; C6-C7-C9-N10 -167°; C7-C9-N10-N11 -74°; C9-N10-N11-H33 79°; C6-C12-O13-C14 -47° | 13.4 |

### C[C@@]12OCO[C@@H](C(=O)CNN)[C@@]1(OC(F)(F)F)CCC[C@H](O)S2

| conformer | shape | relative energy (kJ/mol) |
| --- | --- | --- |
| 1 | O5-C6-C7-O8 -162°; C6-C7-C9-N10 165°; C7-C9-N10-N11 166°; C9-N10-N11-H33 153°; C6-C12-O13-C14 49°; hydrogen bond O22-H···O13 2.14 Å | 0.0 |
| 2 | O5-C6-C7-O8 -161°; C6-C7-C9-N10 161°; C7-C9-N10-N11 159°; C9-N10-N11-H33 81°; C6-C12-O13-C14 49°; hydrogen bond O22-H···O13 2.14 Å | 9.2 |
| 3 | O5-C6-C7-O8 104°; C6-C7-C9-N10 -44°; C7-C9-N10-N11 -62°; C9-N10-N11-H33 -78°; C6-C12-O13-C14 -42°; C1 on C2 axial; S23 on C2 equatorial; C7 on C6 axial; O13 on C12 axial; C18 on C12 equatorial; hydrogen bond O22-H···O13 2.14 Å | 17.1 |
| 4 | O5-C6-C7-O8 34°; C6-C7-C9-N10 29°; C7-C9-N10-N11 74°; C9-N10-N11-H33 28°; C6-C12-O13-C14 49°; C1 on C2 axial; S23 on C2 equatorial; C7 on C6 axial; O13 on C12 axial; C18 on C12 equatorial | 25.9 |

### C[C@@]12OCO[C@H](C(=O)CNN)[C@@]1(OC(F)(F)F)CCC[C@@H](O)S2

| conformer | shape | relative energy (kJ/mol) |
| --- | --- | --- |
| 1 | O5-C6-C7-O8 -159°; C6-C7-C9-N10 167°; C7-C9-N10-N11 -64°; C9-N10-N11-H33 -154°; C6-C12-O13-C14 -42°; C1 on C2 axial; S23 on C2 equatorial; C7 on C6 equatorial; O13 on C12 axial; C18 on C12 equatorial | 0.0 |
| 2 | O5-C6-C7-O8 -177°; C6-C7-C9-N10 73°; C7-C9-N10-N11 58°; C9-N10-N11-H33 -27°; C6-C12-O13-C14 -44°; C1 on C2 axial; S23 on C2 equatorial; C7 on C6 equatorial; O13 on C12 axial; C18 on C12 equatorial | 12.1 |
| 3 | O5-C6-C7-O8 170°; C6-C7-C9-N10 -175°; C7-C9-N10-N11 -74°; C9-N10-N11-H33 81°; C6-C12-O13-C14 60° | 14.7 |
| 4 | O5-C6-C7-O8 -179°; C6-C7-C9-N10 -177°; C7-C9-N10-N11 -73°; C9-N10-N11-H33 83°; C6-C12-O13-C14 74°; hydrogen bond N11-H···O8 2.27 Å | 18.7 |
| 5 | O5-C6-C7-O8 157°; C6-C7-C9-N10 -168°; C7-C9-N10-N11 -161°; C9-N10-N11-H33 90°; C6-C12-O13-C14 115° | 20.0 |

### C[C@@]12OCS[C@@H](CCO)[C@@H]1C[C@H](O)C[C@H]2O

| conformer | shape | relative energy (kJ/mol) |
| --- | --- | --- |
| 1 | S5-C6-C7-C8 -57°; C6-C7-C8-O9 84°; C7-C8-O9-H27 -58°; C11-C12-O13-H32 -58°; C14-C15-O16-H36 -52°; C1 on C2 axial; C15 on C2 equatorial; C7 on C6 axial; C11 on C10 axial; C1 on C2 equatorial; O3 on C2 axial; C6 on C10 equatorial; O13 on C12 equatorial; O16 on C15 axial | 0.0 |
| 2 | S5-C6-C7-C8 -58°; C6-C7-C8-O9 83°; C7-C8-O9-H27 -58°; C11-C12-O13-H32 -60°; C14-C15-O16-H36 -161°; C1 on C2 axial; C15 on C2 equatorial; C7 on C6 axial; C11 on C10 axial; C1 on C2 equatorial; O3 on C2 axial; C6 on C10 equatorial; O13 on C12 equatorial; O16 on C15 axial | 1.2 |
| 3 | S5-C6-C7-C8 179°; C6-C7-C8-O9 53°; C7-C8-O9-H27 178°; C11-C12-O13-H32 179°; C14-C15-O16-H36 -54°; C1 on C2 axial; C15 on C2 equatorial; C7 on C6 axial; C11 on C10 axial; C1 on C2 equatorial; O3 on C2 axial; C6 on C10 equatorial; O13 on C12 equatorial; O16 on C15 axial | 6.4 |
| 4 | S5-C6-C7-C8 180°; C6-C7-C8-O9 169°; C7-C8-O9-H27 175°; C11-C12-O13-H32 59°; C14-C15-O16-H36 -51°; C1 on C2 axial; C15 on C2 equatorial; C7 on C6 axial; C11 on C10 axial; C1 on C2 equatorial; O3 on C2 axial; C6 on C10 equatorial; O13 on C12 equatorial; O16 on C15 axial | 9.1 |
| 5 | S5-C6-C7-C8 -49°; C6-C7-C8-O9 -51°; C7-C8-O9-H27 78°; C11-C12-O13-H32 -178°; C14-C15-O16-H36 -180° | 12.0 |